## Isomers (calculated, gas phase, 298.15 K)

### C6H10O5S (±0.9 kJ/mol)

isomer: relative enthalpy (kJ/mol)
CO[C@H]1C(=O)OC[C@H]1S(C)(=O)=O: 12
CO[C@H]1C(=O)OC[C@@H]1S(C)(=O)=O: 0

### C13H20ClF2NO (±1.2 kJ/mol)

CC(=O)N[C@H]1C[C@@H](C(F)F)[C@H](Cl)[C@@H]2CCCC[C@@H]21: 22
CC(=O)N[C@H]1C[C@H](C(F)F)[C@@H](Cl)[C@H]2CCCC[C@H]21: 26
CC(=O)N[C@H]1C[C@H](C(F)F)[C@@H](Cl)[C@H]2CCCC[C@@H]21: 9
CC(=O)N[C@H]1C[C@@H](C(F)F)[C@H](Cl)[C@H]2CCCC[C@H]21: 0

### C11H18N4OS (±3 kJ/mol)

CS[C@H]1CO[C@@H](N(C)c2ccc(NN)cn2)C1: 58
NNc1cncnc1[C@H](O)[C@@H]1CCCCSC1: 0